Computed geometry and vibrations (isolated molecules, Å, at the energy minimum)

**C=CN1C[C@H]2CCC[C@H]2[C@H]1C(F)(F)F, C10H14F3N**

28
C=CN1C[C@H]2CCC[C@H]2[C@H]1C(F)(F)F C10H14F3N
H -0.687 0.340 -1.756
H -2.305 -1.920 -2.214
H -3.271 -3.084 -1.150
H -0.298 1.922 0.153
F -1.723 0.974 1.945
C 0.962 0.248 0.694
H 1.273 1.322 -2.355
F -1.850 -0.996 2.790
H 1.827 -1.048 -0.836
H 2.857 0.862 -1.769
C 0.693 1.752 0.575
H 2.727 2.275 0.105
H 1.559 3.166 -0.859
C 1.770 2.196 -0.414
C -1.921 -1.868 -0.120
C 1.198 -0.161 -0.769
H 0.741 2.271 1.530
H -2.207 -2.269 0.842
C -2.520 -2.316 -1.234
C -1.000 -0.089 2.287
H 1.845 0.087 1.312
F -0.187 0.276 3.290
C 1.833 1.061 -1.457
H 0.236 -1.599 1.543
N -0.954 -0.884 -0.059
C -0.178 -0.664 1.143
H -0.205 -1.345 -1.961
C -0.214 -0.510 -1.256

Frequencies (harmonic, cm-1): 34, 59, 90, 100, 146, 186, 193, 233, 266, 292, 326, 346, 385, 481, 532, 541, 605, 624, 670, 688, 694, 745, 808, 815, 827, 856, 885, 916, 932, 947, 993, 1007, 1010, 1029, 1052, 1074, 1093, 1139, 1177, 1180, 1195, 1208, 1230, 1244, 1251, 1285, 1300, 1306, 1320, 1326, 1329, 1344, 1354, 1354, 1382, 1383, 1403, 1425, 1471, 1497, 1503, 1518, 1534, 1681, 2986, 3014, 3048, 3052, 3058, 3062, 3074, 3084, 3103, 3114, 3124, 3174, 3203, 3268
Zero-point energy: 146.1 kcal/mol
Entropy at 298.15 K (vibrations below 60 cm^-1 counted as 60): 466.6 J/(mol K)
Rotational constants (GHz): 0.883, 0.666, 0.432

**C=CN1C[C@H]2CCC[C@H]2[C@@H]1C(F)(F)F, C10H14F3N**

28
C=CN1C[C@H]2CCC[C@H]2[C@@H]1C(F)(F)F C10H14F3N
C 0.405 1.564 -1.850
H -0.036 2.308 -3.754
H 1.460 -2.012 1.996
H -1.316 1.182 -3.034
H 0.254 -0.082 2.361
C 0.742 0.952 0.523
C 0.520 -2.435 0.102
C 0.257 2.221 1.214
C -0.935 -2.230 0.511
H 0.848 -3.470 0.178
H -1.968 0.715 -0.694
H -1.654 -2.616 -0.211
H 1.826 1.058 0.437
C -1.035 -0.714 0.684
H 0.664 -2.113 -0.931
F -1.070 2.218 1.398
N 0.141 0.752 -0.768
F 0.556 3.314 0.506
H -1.205 -0.657 -1.504
C -1.113 0.031 -0.660
H 2.241 -1.189 0.656
C -0.368 1.687 -2.938
C 0.333 -0.298 1.298
H -1.123 -2.724 1.467
H 1.343 2.100 -1.779
C 1.275 -1.500 1.051
F 0.828 2.362 2.419
H -1.869 -0.425 1.320

Frequencies (harmonic, cm-1): 53, 64, 79, 102, 158, 191, 221, 235, 272, 312, 316, 372, 409, 500, 534, 548, 576, 607, 654, 695, 713, 788, 809, 831, 844, 868, 879, 912, 924, 946, 988, 996, 1011, 1025, 1047, 1060, 1084, 1130, 1171, 1175, 1191, 1200, 1211, 1234, 1256, 1282, 1286, 1305, 1317, 1320, 1332, 1341, 1344, 1352, 1365, 1390, 1400, 1423, 1471, 1493, 1498, 1513, 1534, 1683, 3001, 3039, 3044, 3051, 3053, 3062, 3094, 3098, 3102, 3108, 3116, 3173, 3184, 3269
Zero-point energy: 146.2 kcal/mol
Entropy at 298.15 K (vibrations below 60 cm^-1 counted as 60): 463.2 J/(mol K)
Rotational constants (GHz): 0.944, 0.632, 0.472

**C=CN1C[C@H]2NC[C@H](OCc3nnn[nH]3)C[C@@]2(Br)CCN[C@@H]1Cl, C13H21BrClN7O**

44
C=CN1C[C@H]2NC[C@H](OCc3nnn[nH]3)C[C@@]2(Br)CCN[C@@H]1Cl C13H21BrClN7O
H 0.908 -0.973 -2.802
C -2.293 2.909 0.661
H -1.868 2.603 -1.807
C -1.202 0.563 -1.904
H 3.301 -3.205 0.227
H 0.280 3.086 -0.239
H 0.375 3.151 -2.003
C 0.146 -1.489 -2.212
H -3.109 3.341 0.074
H -1.522 3.674 0.787
C -2.790 2.482 1.997
H -0.028 -3.334 -1.096
C 0.645 -2.880 -1.824
N -2.769 1.210 2.410
C 1.761 -1.683 2.023
H 2.493 -0.794 -1.052
N -3.592 2.367 3.964
C 0.194 2.490 -1.155
H -0.762 0.700 -2.894
N 1.777 -1.772 0.634
N -3.298 3.228 2.948
H 1.704 -2.638 2.520
N -3.278 1.157 3.652
C -0.339 -0.480 -1.161
H 1.787 0.434 2.322
C 1.763 -0.557 2.748
C -1.228 1.923 -1.235
O -1.797 1.741 0.055
N 2.033 -2.962 -1.360
Cl 1.408 -4.434 0.842
H 1.715 -0.636 3.822
H 0.330 0.584 0.577
N 1.157 1.395 -1.207
H -0.706 -1.654 -2.877
C 0.765 0.260 -0.374
H 2.721 0.079 0.464
H -2.212 0.181 -2.033
Br -1.506 -1.432 0.126
H -2.432 0.393 1.921
H 2.522 -3.730 -1.791
H 0.592 -3.486 -2.728
C 2.252 -2.983 0.027
C 2.023 -0.549 -0.103
H 2.078 1.722 -0.947

Frequencies (harmonic, cm-1): 15, 27, 45, 51, 59, 82, 92, 129, 138, 154, 163, 185, 195, 219, 233, 250, 263, 280, 286, 298, 305, 346, 366, 390, 400, 430, 449, 468, 506, 527, 542, 555, 611, 618, 660, 698, 700, 710, 715, 734, 750, 750, 759, 830, 835, 849, 881, 888, 922, 956, 961, 991, 999, 1002, 1025, 1048, 1052, 1061, 1073, 1074, 1078, 1094, 1108, 1112, 1120, 1123, 1167, 1169, 1185, 1187, 1230, 1245, 1246, 1262, 1267, 1275, 1293, 1313, 1326, 1334, 1349, 1351, 1355, 1361, 1371, 1374, 1382, 1389, 1395, 1415, 1417, 1428, 1439, 1462, 1467, 1473, 1480, 1493, 1495, 1503, 1512, 1516, 1521, 1608, 1682, 2989, 2996, 3013, 3019, 3022, 3023, 3052, 3052, 3053, 3054, 3073, 3076, 3104, 3118, 3134, 3174, 3225, 3265, 3533, 3570, 3598
Zero-point energy: 227.5 kcal/mol
Entropy at 298.15 K (vibrations below 60 cm^-1 counted as 60): 639.4 J/(mol K)
Rotational constants (GHz): 0.337, 0.145, 0.128

**C=CN1CC[C@H](C(F)F)C1, C7H11F2N**

21
C=CN1CC[C@H](C(F)F)C1 C7H11F2N
H 2.324 0.354 -0.894
C -0.606 0.052 0.574
H -1.546 0.577 0.400
N 0.510 0.822 0.058
H 1.346 -2.197 -0.894
H 0.654 -0.996 -1.979
F -2.845 -1.560 -0.437
C -1.676 -1.459 -1.127
H 0.418 3.621 1.953
C -0.523 -1.289 -0.179
C 1.578 -0.115 -0.254
H -0.562 -2.124 0.519
H 2.078 -0.472 0.657
H -0.854 2.280 1.941
H -0.513 -0.104 1.656
C 0.822 -1.247 -0.932
H 1.778 2.432 0.348
H -1.775 -0.637 -1.837
C 0.089 2.664 1.583
C 0.837 2.013 0.681
F -1.537 -2.613 -1.834

Frequencies (harmonic, cm-1): 25, 79, 108, 169, 211, 245, 298, 327, 384, 470, 493, 568, 609, 693, 711, 829, 840, 895, 914, 970, 997, 1008, 1026, 1051, 1103, 1125, 1134, 1160, 1199, 1229, 1233, 1255, 1310, 1314, 1322, 1336, 1363, 1378, 1392, 1401, 1449, 1468, 1499, 1519, 1532, 1682, 2966, 2980, 3065, 3074, 3077, 3094, 3100, 3135, 3167, 3176, 3265
Zero-point energy: 110.7 kcal/mol
Entropy at 298.15 K (vibrations below 60 cm^-1 counted as 60): 406.4 J/(mol K)
Rotational constants (GHz): 2.609, 0.775, 0.629

**C=CN1CC[C@H](N(C)C(F)F)OC1, C8H14F2N2O**

27
C=CN1CC[C@H](N(C)C(F)F)OC1 C8H14F2N2O
C -0.355 1.467 0.548
C -0.643 -0.731 -0.149
H 1.056 -1.992 0.161
H 2.598 -0.059 0.779
H -0.790 1.199 1.527
C 0.858 -0.959 -0.122
N 1.089 1.350 0.586
H -1.061 -0.970 0.835
H 1.283 3.350 1.078
H 3.231 3.183 2.469
C -1.154 -1.160 -2.512
F -3.480 -0.873 -0.644
H 1.269 -0.783 -1.115
H -1.628 -0.202 -2.725
C -2.622 -1.932 -0.795
C 1.725 2.379 1.268
H -1.591 -1.929 -3.146
H -0.098 -1.088 -2.752
H -3.038 -2.579 -1.565
C 2.800 2.283 2.061
H -0.623 2.492 0.304
H 1.252 -0.286 1.901
C 1.514 -0.006 0.869
F -2.650 -2.580 0.394
N -1.308 -1.562 -1.118
O -0.907 0.640 -0.437
H 3.273 1.344 2.299

Frequencies (harmonic, cm-1): 43, 52, 80, 130, 136, 176, 200, 210, 238, 286, 300, 328, 374, 417, 477, 492, 530, 573, 604, 648, 707, 712, 807, 832, 874, 920, 983, 992, 1001, 1030, 1045, 1078, 1088, 1113, 1124, 1139, 1149, 1166, 1182, 1231, 1262, 1285, 1310, 1322, 1332, 1355, 1371, 1380, 1391, 1398, 1437, 1442, 1457, 1468, 1479, 1483, 1499, 1508, 1519, 1531, 1685, 2915, 2947, 3027, 3045, 3066, 3099, 3117, 3118, 3121, 3126, 3150, 3160, 3177, 3266
Zero-point energy: 142.5 kcal/mol
Entropy at 298.15 K (vibrations below 60 cm^-1 counted as 60): 468.9 J/(mol K)
Rotational constants (GHz): 1.835, 0.399, 0.392

**C=CN1CC[C@H](NC(=O)N[C@H]2Cc3occc3CN2)C1, C14H20N4O2**

40
C=CN1CC[C@H](NC(=O)N[C@H]2Cc3occc3CN2)C1 C14H20N4O2
H -0.935 0.953 -2.213
N -3.041 0.553 -0.821
N -0.795 -1.788 -1.540
H -0.576 -3.525 -0.424
H -1.710 0.457 -3.714
H 1.348 -4.412 -1.589
N 0.520 2.072 0.732
C -2.250 -1.761 -1.411
H -2.556 -1.949 -0.384
C -0.159 -2.997 -1.273
H 4.745 0.417 3.993
C -0.477 -1.081 -2.771
H -3.519 -0.435 -2.524
C 2.291 1.863 2.342
O 3.026 -0.150 2.985
H -0.232 2.683 0.435
H -3.768 1.207 -1.050
H -0.790 -0.375 -0.159
H -0.643 1.215 2.286
C -2.641 -0.351 -1.888
C 2.055 0.534 2.321
C 0.897 -3.493 -1.927
H -2.710 -2.514 -2.062
C 0.911 -0.155 1.685
C -2.223 1.075 0.163
H 0.766 3.350 2.428
H 0.476 -0.904 2.348
H 1.918 3.570 1.110
N -1.109 0.354 0.472
H 0.573 -0.794 -2.784
O -2.524 2.109 0.745
H -0.671 -1.718 -3.645
C 3.508 2.037 3.083
C 3.903 0.791 3.440
C -1.418 0.120 -2.722
H 1.336 -2.996 -2.779
C -0.129 0.918 1.364
H 1.220 -0.655 0.762
H 4.020 2.955 3.314
C 1.363 2.820 1.673

Frequencies (harmonic, cm-1): 25, 31, 41, 62, 94, 98, 106, 154, 170, 186, 216, 240, 261, 272, 282, 314, 327, 390, 415, 437, 488, 506, 519, 541, 586, 611, 621, 646, 654, 681, 699, 715, 736, 740, 764, 801, 844, 847, 851, 857, 859, 890, 913, 944, 960, 984, 996, 1003, 1017, 1044, 1048, 1062, 1084, 1097, 1113, 1122, 1143, 1158, 1176, 1182, 1197, 1209, 1225, 1238, 1250, 1253, 1258, 1274, 1303, 1313, 1316, 1324, 1336, 1340, 1365, 1370, 1391, 1398, 1403, 1423, 1464, 1473, 1482, 1491, 1500, 1509, 1511, 1515, 1527, 1545, 1614, 1685, 1690, 1740, 2962, 2971, 2987, 2997, 3025, 3075, 3075, 3086, 3097, 3101, 3106, 3131, 3166, 3176, 3254, 3266, 3290, 3428, 3502, 3633
Zero-point energy: 214.3 kcal/mol
Entropy at 298.15 K (vibrations below 60 cm^-1 counted as 60): 568.1 J/(mol K)
Rotational constants (GHz): 0.535, 0.219, 0.172